**Bond dissociation enthalpy by substituent, computed (gas phase, 298.15 K, ±0.5 kcal/mol)**

{"substituent": "acetyl", "molecule": "CC(=O)c1cccc(CO)c1", "product": "CC(=O)c1[c]ccc(CO)c1 + [H]", "bond_dissociation_enthalpy_kcal_per_mol": 112.0}
{"substituent": "cyano", "molecule": "N#Cc1cccc(CO)c1", "product": "N#Cc1[c]ccc(CO)c1 + [H]", "bond_dissociation_enthalpy_kcal_per_mol": 114.8}
{"substituent": "benzyl", "molecule": "OCc1cccc(Cc2ccccc2)c1", "product": "OCc1cc[c]c(Cc2ccccc2)c1 + [H]", "bond_dissociation_enthalpy_kcal_per_mol": 112.8}
{"substituent": "methoxy", "molecule": "COc1cccc(CO)c1", "product": "COc1[c]ccc(CO)c1 + [H]", "bond_dissociation_enthalpy_kcal_per_mol": 113.1}
{"substituent": "isopropyl", "molecule": "CC(C)c1cccc(CO)c1", "product": "CC(C)c1[c]ccc(CO)c1 + [H]", "bond_dissociation_enthalpy_kcal_per_mol": 112.2}
{"substituent": "vinyl", "molecule": "C=Cc1cccc(CO)c1", "product": "C=Cc1[c]ccc(CO)c1 + [H]", "bond_dissociation_enthalpy_kcal_per_mol": 112.3}
{"substituent": "acetoxy", "molecule": "CC(=O)Oc1cccc(CO)c1", "product": "CC(=O)Oc1[c]ccc(CO)c1 + [H]", "bond_dissociation_enthalpy_kcal_per_mol": 114.1}
{"substituent": "methylsulfonyl", "molecule": "CS(=O)(=O)c1cccc(CO)c1", "product": "CS(=O)(=O)c1[c]ccc(CO)c1 + [H]", "bond_dissociation_enthalpy_kcal_per_mol": 114.8}
{"substituent": "phenyl", "molecule": "OCc1cccc(-c2ccccc2)c1", "product": "OCc1cc[c]c(-c2ccccc2)c1 + [H]", "bond_dissociation_enthalpy_kcal_per_mol": 112.7}
{"substituent": "aminomethyl", "molecule": "NCc1cccc(CO)c1", "product": "NCc1[c]ccc(CO)c1 + [H]", "bond_dissociation_enthalpy_kcal_per_mol": 112.7}
{"substituent": "cyclopropyl", "molecule": "OCc1cccc(C2CC2)c1", "product": "OCc1cc[c]c(C2CC2)c1 + [H]", "bond_dissociation_enthalpy_kcal_per_mol": 112.4}
{"substituent": "methylthio", "molecule": "CSc1cccc(CO)c1", "product": "CSc1[c]ccc(CO)c1 + [H]", "bond_dissociation_enthalpy_kcal_per_mol": 112.6}

{"substituent": "hydroxy", "molecule": "CC(=O)CC(O)CO", "product": "CC(=O)C[C](O)CO + [H]", "bond_dissociation_enthalpy_kcal_per_mol": 94.5}
{"substituent": "methylthio", "molecule": "CSCC(O)CC(C)=O", "product": "CSC[C](O)CC(C)=O + [H]", "bond_dissociation_enthalpy_kcal_per_mol": 91.8}
{"substituent": "methylsulfonyloxy", "molecule": "CC(=O)CC(O)COS(C)(=O)=O", "product": "CC(=O)C[C](O)COS(C)(=O)=O + [H]", "bond_dissociation_enthalpy_kcal_per_mol": 92.8}
{"substituent": "isopropyl", "molecule": "CC(=O)CC(O)CC(C)C", "product": "CC(=O)C[C](O)CC(C)C + [H]", "bond_dissociation_enthalpy_kcal_per_mol": 93.2}
{"substituent": "cyano", "molecule": "CC(=O)CC(O)CC#N", "product": "CC(=O)C[C](O)CC#N + [H]", "bond_dissociation_enthalpy_kcal_per_mol": 94.2}
{"substituent": "carboxy", "molecule": "CC(=O)CC(O)CC(=O)O", "product": "CC(=O)C[C](O)CC(=O)O + [H]", "bond_dissociation_enthalpy_kcal_per_mol": 93.6}
{"substituent": "phenyl", "molecule": "CC(=O)CC(O)Cc1ccccc1", "product": "CC(=O)C[C](O)Cc1ccccc1 + [H]", "bond_dissociation_enthalpy_kcal_per_mol": 93.5}
{"substituent": "amino", "molecule": "CC(=O)CC(O)CN", "product": "CC(=O)C[C](O)CN + [H]", "bond_dissociation_enthalpy_kcal_per_mol": 94.0}
{"substituent": "cyclopropyl", "molecule": "CC(=O)CC(O)CC1CC1", "product": "CC(=O)C[C](O)CC1CC1 + [H]", "bond_dissociation_enthalpy_kcal_per_mol": 93.8}
{"substituent": "methoxy", "molecule": "COCC(O)CC(C)=O", "product": "COC[C](O)CC(C)=O + [H]", "bond_dissociation_enthalpy_kcal_per_mol": 94.2}
{"substituent": "carbamoyl", "molecule": "CC(=O)CC(O)CC(N)=O", "product": "CC(=O)C[C](O)CC(N)=O + [H]", "bond_dissociation_enthalpy_kcal_per_mol": 93.2}
{"substituent": "methyl", "molecule": "CCC(O)CC(C)=O", "product": "CC[C](O)CC(C)=O + [H]", "bond_dissociation_enthalpy_kcal_per_mol": 93.8}

{"substituent": "dimethylphosphino", "molecule": "COCCC(=O)OCP(C)C", "product": "COCC[C]=O + CP(C)C[O]", "bond_dissociation_enthalpy_kcal_per_mol": 93.9}
{"substituent": "4-(trifluoromethyl)phenyl", "molecule": "COCCC(=O)OCc1ccc(C(F)(F)F)cc1", "product": "COCC[C]=O + [O]Cc1ccc(C(F)(F)F)cc1", "bond_dissociation_enthalpy_kcal_per_mol": 100.6}
{"substituent": "cyano", "molecule": "COCCC(=O)OCC#N", "product": "COCC[C]=O + N#CC[O]", "bond_dissociation_enthalpy_kcal_per_mol": 101.1}
{"substituent": "isopropenyl", "molecule": "C=C(C)COC(=O)CCOC", "product": "C=C(C)C[O] + COCC[C]=O", "bond_dissociation_enthalpy_kcal_per_mol": 100.4}
{"substituent": "bromo", "molecule": "COCCC(=O)OCBr", "product": "COCC[C]=O + [O]CBr", "bond_dissociation_enthalpy_kcal_per_mol": 97.2}
{"substituent": "4-aminophenyl", "molecule": "COCCC(=O)OCc1ccc(N)cc1", "product": "COCC[C]=O + Nc1ccc(C[O])cc1", "bond_dissociation_enthalpy_kcal_per_mol": 100.9}
{"substituent": "H", "molecule": "COCCC(=O)OC", "product": "COCC[C]=O + C[O]", "bond_dissociation_enthalpy_kcal_per_mol": 100.7}
{"substituent": "dihydroxyboryl", "molecule": "COCCC(=O)OCB(O)O", "product": "COCC[C]=O + [O]CB(O)O", "bond_dissociation_enthalpy_kcal_per_mol": 100.7}